Torsional profiles of O=C(O)C1C=COC=C1, computed (isolated molecules, the rest relaxed at each angle, atoms numbered as in the SMILES, hydrogens last, machine-learned potential, ±0.004 eV):

| O1-C2-C4-C5 angle (degrees) | torsional energy (eV) |
| --- | --- |
| 0 | 0.000 |
| 15 | 0.003 |
| 30 | 0.015 |
| 45 | 0.029 |
| 60 | 0.038 |
| 75 | 0.040 |
| 90 | 0.028 |
| 105 | 0.009 |
| 120 | 0.000 |
| 135 | 0.002 |
| 150 | 0.012 |
| 165 | 0.026 |
| 180 | 0.037 |
| 195 | 0.026 |
| 210 | 0.012 |
| 225 | 0.002 |
| 240 | 0.000 |
| 255 | 0.009 |
| 270 | 0.028 |
| 285 | 0.040 |
| 300 | 0.038 |
| 315 | 0.029 |
| 330 | 0.015 |
| 345 | 0.003 |